Computed bonds broken and formed (isolated molecules, 298.15 K, bond dissociation enthalpies in kcal/mol, from a machine-learned potential, ±0.6 kcal/mol):

Cc1ccc2ccc(C(F)(F)F)nc2c1 + chlorine (ClCl) -> Cc1ccc2cc(Cl)c(C(F)(F)F)nc2c1 + hydrogen chloride (Cl): ΔH -25.2 kcal/mol
  broken: C-H in Cc1ccc2ccc(C(F)(F)F)nc2c1 114.5, Cl-Cl in chlorine (ClCl) 57.8
  formed: C-Cl in Cc1ccc2cc(Cl)c(C(F)(F)F)nc2c1 94.5, H-Cl in hydrogen chloride (Cl) 103.0

C=CN1CCN(CC)CC1 + chloromethane (CCl) -> ethane (CC) + C=CN1CCN(CCl)CC1: ΔH -6.2 kcal/mol
  broken: C-C in C=CN1CCN(CC)CC1 82.0, C-Cl in chloromethane (CCl) 83.6
  formed: C-C in ethane (CC) 90.0, C-Cl in C=CN1CCN(CCl)CC1 81.8